**Calculated vibrations of CC[C@@]1(C(F)(F)Cl)CCCNC1, C8H14ClF2N (gas phase, harmonic)**

Vibrational wavenumbers, cm⁻¹: 67, 101, 127, 181, 207, 236, 255, 279, 295, 323, 358, 397, 402, 425, 431, 486, 510, 539, 603, 668, 761, 783, 838, 879, 889, 931, 955, 988, 998, 1033, 1077, 1087, 1098, 1133, 1148, 1177, 1185, 1187, 1219, 1244, 1264, 1309, 1330, 1353, 1376, 1379, 1383, 1403, 1427, 1431, 1483, 1488, 1496, 1500, 1502, 1512, 1513, 1518, 2921, 2923, 3027, 3045, 3050, 3058, 3082, 3089, 3091, 3111, 3120, 3126, 3141, 3549
Zero-point energy: 577.2 kJ/mol
Entropy at 298.15 K (vibrations below 60 cm^-1 counted as 60): 440.1 J/(mol K)
Rotational constants (GHz): 1.160, 0.706, 0.618